## Reaction enthalpies from bond strengths, calculated (gas phase, 298.15 K, bond dissociation enthalpies in kJ/mol, from a machine-learned potential, ±1.9 kJ/mol)

C=C(C)C(Cl)CBr + hydrogen fluoride (F) -> C=C(C)C(F)Cl + bromomethane (CBr): ΔH 51 kJ/mol
  broken: C-C in C=C(C)C(Cl)CBr 316, F-H in hydrogen fluoride (F) 570
  formed: C-F in C=C(C)C(F)Cl 414, C-H in bromomethane (CBr) 421